Computed electron affinities of radicals (isolated molecules, 298.15 K, ±0.02 eV):

radical: anion; electron affinity (eV)
- [CH2]S(=O)(=O)CS(=O)(=O)NCCc1ccccc1: [CH2-]S(=O)(=O)CS(=O)(=O)NCCc1ccccc1; 2.783
- [CH2]S(=O)(=O)CS(=O)(=O)NCF: [CH2-]S(=O)(=O)CS(=O)(=O)NCF; 2.917
- [CH2]S(=O)(=O)CS(=O)(=O)NCCl: [CH2-]S(=O)(=O)CS(=O)(=O)NCCl; 2.960
- CS(=O)(=O)[CH]S(=O)(=O)NCCc1ccccc1: CS(=O)(=O)[CH-]S(=O)(=O)NCCc1ccccc1; 3.520
- CS(=O)(=O)[CH]S(=O)(=O)NCF: CS(=O)(=O)[CH-]S(=O)(=O)NCF; 3.558
- CS(=O)(=O)[CH]S(=O)(=O)NCCl: CS(=O)(=O)[CH-]S(=O)(=O)NCCl; 3.617
- CS(=O)(=O)CS(=O)(=O)[N]CCc1ccccc1: CS(=O)(=O)CS(=O)(=O)[N-]CCc1ccccc1; 3.752
- CS(=O)(=O)CS(=O)(=O)[N]CF: CS(=O)(=O)CS(=O)(=O)[N-]CF; 4.168
- CS(=O)(=O)CS(=O)(=O)[N]CCl: CS(=O)(=O)CS(=O)(=O)[N-]CCl; 4.310